## Bond strengths of CC(C)(C)C1CC(F)C(=O)O1 (computed, isolated molecules, 298.15 K, machine-learned potential, ±2 kJ/mol)

bond	radicals formed	bond dissociation enthalpy (kJ/mol)
C-F	CC(C)(C)C1C[CH]C(=O)O1 + fluorine atom, [F]	433
C-H	[CH2]C(C)(C)C1CC(F)C(=O)O1 + hydrogen atom, [H]	426
C-H	CC(C)(C)C1[CH]C(F)C(=O)O1 + hydrogen atom, [H]	416
C-H	CC(C)(C)[C]1CC(F)C(=O)O1 + hydrogen atom, [H]	403
C-H	CC(C)(C)C1C[C](F)C(=O)O1 + hydrogen atom, [H]	390
C-C	methyl radical, [CH3] + C[C](C)C1CC(F)C(=O)O1	368
C-C	tert-butyl radical, C[C](C)C + O=C1O[CH]CC1F	367